**Calculated geometry (isolated molecules, Å, at the energy minimum)**

**O=C(C[C@@H]1C[C@@H]1NO)c1ccccc1, C11H13NO2**

Rotational constants (GHz): 1.483, 0.388, 0.333

27
O=C(C[C@@H]1C[C@@H]1NO)c1ccccc1 C11H13NO2
C 0.0094 -2.8451 -0.3294
O 2.3231 -2.6415 -0.2199
H 2.2516 2.1870 -0.3687
H -1.8234 1.1442 0.4125
C 0.2724 1.5323 0.0923
H -1.2149 -1.0676 -0.7266
H 0.3202 -1.3922 1.9197
N 1.1699 -3.1849 0.4409
H 1.4997 4.3185 -1.4062
C -1.5151 3.0221 -0.5603
H -1.2485 -3.2899 1.4223
C -0.2111 -0.7557 1.2161
C -1.0891 1.8328 0.0209
C 0.7763 3.6224 -1.0065
H 0.0396 -3.0718 -1.3890
H -1.0352 -0.2678 1.7366
H -2.1608 -3.3159 -0.1614
C -0.7398 -1.6071 0.0822
O 1.9750 0.0400 0.7344
H 1.3272 -4.1831 0.3782
H -2.5707 3.2470 -0.6123
C -0.5839 3.9171 -1.0727
H 2.4664 -1.8141 0.2603
C 0.7767 0.2648 0.6970
H -0.9154 4.8419 -1.5235
C 1.2021 2.4364 -0.4286
C -1.3017 -2.9698 0.3916

**CC(=O)OCC(=O)/C=C/C1CC1, C9H12O3**

Rotational constants (GHz): 3.156, 0.323, 0.318

24
CC(=O)OCC(=O)/C=C/C1CC1 C9H12O3
H -2.9004 2.3842 -3.0039
C 3.8790 -1.4437 1.0340
H 4.1906 -0.7982 0.2270
H 4.5416 -1.4687 1.8848
C -3.7131 2.0887 -2.3426
H 1.7580 -0.6129 -0.5668
C 0.3716 -0.1245 0.8984
H -2.3007 0.5318 1.0474
C -0.4617 0.6509 -0.0423
H 3.2615 -3.5560 1.3042
H -1.3708 2.0187 1.3323
O -2.4279 2.0294 -0.3813
C -1.6877 1.3013 0.5766
O -0.2054 0.7854 -1.2190
O -3.2681 0.0722 -1.1007
H 0.0480 -0.1979 1.9302
C 1.4937 -0.7235 0.4813
C 2.3935 -1.5124 1.3195
H -4.4419 1.5061 -2.8938
C -3.1383 1.2590 -1.2385
H -4.1638 2.9922 -1.9405
H 2.1054 -1.6228 2.3553
H 2.9165 -2.8784 -0.3515
C 3.1203 -2.6810 0.6898

**CC(=O)OCC(=O)/C=C\C1CC1, C9H12O3**

Rotational constants (GHz): 2.431, 0.383, 0.365

24
CC(=O)OCC(=O)/C=C\C1CC1 C9H12O3
H -3.3183 -2.6062 0.5602
H -2.7966 -1.8254 2.8985
C 0.4218 0.6701 0.0088
H -1.1998 -1.3867 1.0370
H -3.6514 -0.2537 2.5553
H 1.5256 2.5007 0.1735
C -3.0950 -1.0928 2.1652
C -2.1093 -0.8115 1.0483
H 4.4289 -0.9486 -2.4978
H 4.9960 0.2292 -1.2782
C -0.9399 1.2230 0.1193
O 2.0646 0.0776 -2.4976
C 4.2098 -0.4697 -1.5504
C -2.0225 0.5668 0.5707
C 2.8919 0.2324 -1.6395
H -1.0598 2.2510 -0.2006
H 1.1150 2.0351 -1.4917
H 4.1421 -1.2228 -0.7669
C 1.4452 1.6652 -0.5204
C -3.4032 -1.5544 0.7828
H -4.1690 -1.0290 0.2323
H -2.9598 1.1169 0.5878
O 0.7509 -0.4582 0.3090
O 2.7329 1.0910 -0.6056

**CC(=O)Nc1cc(-c2ccc(F)cc2)n[nH]1, C11H10FN3O**

Rotational constants (GHz): 2.579, 0.186, 0.174

26
CC(=O)Nc1cc(-c2ccc(F)cc2)n[nH]1 C11H10FN3O
H -1.6116 -0.4653 -4.7380
C -1.1652 2.1885 -1.9634
C -0.9549 -0.0859 -2.7131
H -1.9835 3.5699 -3.4066
H -1.0392 2.9266 -1.1854
H 1.5291 -2.3163 5.2982
O 1.4123 -0.0137 3.9738
C -0.7919 0.8660 -1.7066
C -1.6902 2.5526 -3.1946
C 0.1807 -0.7821 0.0432
N 0.4168 0.7401 1.6066
C 0.5955 -0.5667 1.3385
C 2.0569 -2.2840 4.3488
H 1.2126 -2.4176 1.9559
C 1.5015 -1.1468 3.5344
H -0.6723 -1.1141 -2.5357
F -2.3486 1.9267 -5.3618
C -1.8384 1.5795 -4.1675
H 3.1049 -2.0779 4.5553
H 0.6326 1.1856 2.4824
N 1.1134 -1.4680 2.2641
H 1.9732 -3.2490 3.8547
N -0.0965 1.4098 0.5577
H 0.1856 -1.7148 -0.4912
C -1.4796 0.2630 -3.9521
C -0.2435 0.4939 -0.3975

**CC(=O)Oc1cccc(/C=C/CS)c1, C11H12O2S**

Rotational constants (GHz): 1.006, 0.246, 0.209

26
CC(=O)Oc1cccc(/C=C/CS)c1 C11H12O2S
O -0.7028 -2.8997 -2.2472
C 0.4082 2.2640 0.5506
C -2.2365 -0.7866 -0.8649
H -1.9320 2.5827 -0.6697
C -0.2230 -4.6561 -0.6709
C 1.4809 2.1129 1.3359
H 3.7130 3.0321 -0.1509
H 1.9128 4.2043 1.4543
H 0.6677 -4.6368 -0.0473
C 2.3366 3.2522 1.7657
H -2.8967 -1.5606 -1.2247
C -1.0325 -1.1206 -0.2587
H 2.4542 3.2709 2.8492
H 1.7860 1.1311 1.6779
C -2.5485 0.5569 -1.0114
H -0.0634 -5.2832 -1.5401
C -0.4739 1.1961 0.0686
H -1.0389 -5.0511 -0.0690
O -0.6930 -2.4515 -0.0304
C -0.5619 -3.2670 -1.1159
C -1.6765 1.5382 -0.5524
C -0.1552 -0.1599 0.2027
H 0.1358 3.2674 0.2383
H 0.7724 -0.4794 0.6550
H -3.4758 0.8408 -1.4878
S 4.0428 3.1030 1.1431

**CC(=O)Oc1cccc(/C=C\CS)c1, C11H12O2S**

Rotational constants (GHz): 0.672, 0.540, 0.317

26
CC(=O)Oc1cccc(/C=C\CS)c1 C11H12O2S
H 1.4871 3.5680 -1.5254
C -2.2484 1.6515 0.1211
S 2.9604 0.8170 -1.5035
H 1.5768 1.1956 0.4342
H -0.8435 3.2687 -1.5790
H -2.6579 2.6525 0.0992
H 3.7519 0.2005 -0.6176
H 1.8956 -4.0257 0.9298
H -3.9096 0.8280 1.1963
C -1.0008 1.4081 -0.4636
C -0.2498 2.5165 -1.0723
C 2.0615 1.8468 -0.2887
O -0.7165 -2.2012 0.2003
C -0.4914 0.1090 -0.4526
H 0.1913 -4.4418 1.2309
C 0.8739 -3.8729 0.6025
C -2.4185 -0.6575 0.7956
H 0.4411 -0.1218 -0.9470
H 2.7866 2.4783 0.2198
C 1.0767 2.7035 -1.0174
C -1.1943 -0.8933 0.1937
H -2.9410 -1.4681 1.2816
C -2.9496 0.6277 0.7427
H 0.7457 -4.2165 -0.4212
O 1.2378 -1.5559 1.1452
C 0.5350 -2.4171 0.6952